# Calculated enthalpies of isomers of C11H8ClF2N5O3S (isolated molecules, 298.15 K, from a machine-learned potential, ±1.4 kJ/mol)

isomer: ΔH relative to the lowest isomer listed (kJ/mol)
NC(=O)N(O)c1ccnc(/C(=C(/Cl)c2nnc(O)s2)C(F)F)c1: 0
NC(=O)N(O)c1ccnc(/C(=C(\Cl)c2nnc(O)s2)C(F)F)c1: 6